Reaction energies, computed (isolated molecules, 298.15 K, ±0.6 kcal/mol)

reaction: type; reaction enthalpy (kcal/mol); Gibbs energy of reaction (kcal/mol); log10 K
- C=CC(OC(C)=N)C1CC1 + hydrogen, [H][H] = C=CC(OC(C)=N)C(C)C: opening of the three-membered ring with hydrogen; -37.5; -29.7; 21.8
- C=CC(OC(C)=N)C1CC1 + hydrogen chloride, Cl = CC(=N)OC(CCCl)C1CC1: addition of hydrogen chloride to the C=C bond; -16.2; -5.8; 4.3
- C=CC(OC(C)=N)C1CCC1 + hydrogen, [H][H] = CCC(OC(C)=N)C1CCC1: hydrogenation of the C=C bond; -31.4; -22.5; 16.5
- C=CC(OC(C)=N)C1CCC1 + hydrogen bromide, Br = CC(=N)OC(CCBr)C1CCC1: addition of hydrogen bromide to the C=C bond; -18.6; -7.9; 5.8
- C=CC(OC(C)=N)OC(C)=O + water, O = C=CC(O)OC(C)=N + acetic acid, CC(=O)O: hydrolysis of the C(=O)-O bond; -2.7; -3.7; 2.7
- C=CC(OC(C)=N)OC(C)=O + hydrogen, [H][H] = CCC(OC(C)=N)OC(C)=O: hydrogenation of the C=C bond; -32.9; -24.1; 17.7